## Enthalpies of isomers of C13H13N3O (computed, gas phase, 298.15 K, ±1.1 kJ/mol)

| isomer | ΔH relative to the lowest isomer listed (kJ/mol) |
| --- | --- |
| Nc1ccc(C/C(=N\O)c2ccncc2)cc1 | 0.0 |
| Nc1ccc(C/C(=N/O)c2ccncc2)cc1 | 8.4 |